Enthalpies of homolysis of Nc1cc(CC(=O)C2CSCc3cccnc32)nnn1, calculated (gas phase, 298.15 K, from a machine-learned potential, ±0.7 kcal/mol)

bond  radicals formed                                          enthalpy of homolysis (kcal/mol)
C-H   Nc1cc(CC(=O)C2CSCc3c[c]cnc32)nnn1 + hydrogen atom, [H]   113.7
C-H   Nc1cc(CC(=O)C2CSCc3[c]ccnc32)nnn1 + hydrogen atom, [H]   112.3
C-H   Nc1[c]c(CC(=O)C2CSCc3cccnc32)nnn1 + hydrogen atom, [H]   111.1
C-N   amino radical, [NH2] + O=C(Cc1c[c]nnn1)C1CSCc2cccnc21    108.7
C-H   Nc1cc(CC(=O)C2CSCc3cc[c]nc32)nnn1 + hydrogen atom, [H]   107.7
N-H   [NH]c1cc(CC(=O)C2CSCc3cccnc32)nnn1 + hydrogen atom, [H]  103.4
C-C   Nc1c[c]nnn1 + [CH2]C(=O)C1CSCc2cccnc21                   98.6
C-H   Nc1cc(CC(=O)C2[CH]SCc3cccnc32)nnn1 + hydrogen atom, [H]  94.4
C-H   Nc1cc([CH]C(=O)C2CSCc3cccnc32)nnn1 + hydrogen atom, [H]  90.0
C-H   Nc1cc(CC(=O)[C]2CSCc3cccnc32)nnn1 + hydrogen atom, [H]   85.7
C-H   Nc1cc(CC(=O)C2CS[CH]c3cccnc32)nnn1 + hydrogen atom, [H]  79.9
C-C   [CH2]c1cc(N)nnn1 + O=[C]C1CSCc2cccnc21                   78.4
C-C   Nc1cc(C[C]=O)nnn1 + [CH]1CSCc2cccnc21                    75.3